# Calculated enthalpies of isomers (gas phase, 298.15 K, ±0.3 kcal/mol)

## C11H13NO

isomer: enthalpy above the lowest of these (kcal/mol)
C=C(/C=C/CO)c1ccc(N)cc1: 0.0
C=C(/C=C\CO)c1ccc(N)cc1: 1.8

## C6H5NO3

O=C(O)c1cc[nH]c(=O)c1: 0.0
O=C(O)n1ccc(=O)cc1: 9.0
NC(=O)c1cc(=O)cco1: 22.9
N#C[C@@H]1C[C@@H](C=O)C(=O)O1: 30.9
N#C[C@@H]1C[C@@H](C=O)OC1=O: 31.5
CC(=O)C(=O)C(=O)CC#N: 43.6
CC(=O)CC(=O)C(=O)C#N: 44.6
N#CC(=O)CCC(=O)C=O: 46.8
C#C[C@@H]1NC(=O)[C@H]1C(=O)O: 55.1
N#CCC(=O)C(=O)[C@@H]1CO1: 68.2
C#CCOC(=O)OCC#N: 69.7
O=C1C=CC=C[C@@H]1[N+](=O)[O-]: 102.6